# Calculated reaction thermochemistry (gas phase, 298.15 K, ±2 kJ/mol)

{"reaction": "CN(C)C=NO + hydrogen ([H][H]) = CN(C)CNO", "type": "hydrogenation of the C=N bond", "reaction_enthalpy_kj_per_mol": -38, "delta_g_kj_per_mol": -1}
{"reaction": "CN(C)C=NO + chlorine (ClCl) = CN(C=NO)CCl + hydrogen chloride (Cl)", "type": "chlorination of a saturated carbon", "reaction_enthalpy_kj_per_mol": -135, "delta_g_kj_per_mol": -133}
{"reaction": "CSCO[N+](=O)[O-] + chlorine (ClCl) = CSC(Cl)O[N+](=O)[O-] + hydrogen chloride (Cl)", "type": "chlorination of a saturated carbon", "reaction_enthalpy_kj_per_mol": -110, "delta_g_kj_per_mol": -108}
{"reaction": "CSCO[N+](=O)[O-] + hydrogen peroxide (OO) = CS(=O)CO[N+](=O)[O-] + water (O)", "type": "oxidation of the sulfur atom with hydrogen peroxide", "reaction_enthalpy_kj_per_mol": -198, "delta_g_kj_per_mol": -192}
{"reaction": "CSCO[N+](=O)[O-] + water (O) = CSCO + nitric acid (O[N+](=O)[O-])", "type": "hydrolysis of the nitrate", "reaction_enthalpy_kj_per_mol": 16, "delta_g_kj_per_mol": 10}
{"reaction": "CSCO[N+](=O)[O-] + chlorine (ClCl) = O=[N+]([O-])OCSCCl + hydrogen chloride (Cl)", "type": "chlorination of a saturated carbon", "reaction_enthalpy_kj_per_mol": -112, "delta_g_kj_per_mol": -109}
{"reaction": "CSC1CC(=O)N(S)C1 + hydrogen peroxide (OO) = CS(=O)C1CC(=O)N(S)C1 + water (O)", "type": "oxidation of the sulfur atom with hydrogen peroxide", "reaction_enthalpy_kj_per_mol": -219, "delta_g_kj_per_mol": -212}
{"reaction": "CSC1CC(=O)N(S)C1 + chlorine (ClCl) = O=C1CC(SCCl)CN1S + hydrogen chloride (Cl)", "type": "chlorination of a saturated carbon", "reaction_enthalpy_kj_per_mol": -113, "delta_g_kj_per_mol": -109}
{"reaction": "CSC1CC(=O)N(S)C1 + chlorine (ClCl) = CSC1CC(=O)N(S)C1Cl + hydrogen chloride (Cl)", "type": "chlorination of a saturated carbon", "reaction_enthalpy_kj_per_mol": -128, "delta_g_kj_per_mol": -125}
{"reaction": "COC(C)CCC#N + chlorine (ClCl) = COC(C)CC(Cl)C#N + hydrogen chloride (Cl)", "type": "chlorination of a saturated carbon", "reaction_enthalpy_kj_per_mol": -91, "delta_g_kj_per_mol": -88}
{"reaction": "COC(C)CCC#N + methane (C) = ethane (CC) + COCCCC#N", "type": "exchange of groups with methane", "reaction_enthalpy_kj_per_mol": 25, "delta_g_kj_per_mol": 21}
{"reaction": "COC(C)CCC#N + chlorine (ClCl) = COC(C)C(Cl)CC#N + hydrogen chloride (Cl)", "type": "chlorination of a saturated carbon", "reaction_enthalpy_kj_per_mol": -119, "delta_g_kj_per_mol": -115}
{"reaction": "COC(C)CCC#N + methane (C) = CCC#N + COC(C)C", "type": "exchange of groups with methane", "reaction_enthalpy_kj_per_mol": 17, "delta_g_kj_per_mol": 8}
{"reaction": "carboxycyclobutane (O=C(O)C1CCC1) + chlorine (ClCl) = O=C(O)C1(Cl)CCC1 + hydrogen chloride (Cl)", "type": "chlorination of a saturated carbon", "reaction_enthalpy_kj_per_mol": -119, "delta_g_kj_per_mol": -116}
{"reaction": "carboxycyclobutane (O=C(O)C1CCC1) + methanol (CO) = methoxycarbonylcyclobutane (COC(=O)C1CCC1) + water (O)", "type": "esterification with methanol", "reaction_enthalpy_kj_per_mol": -21, "delta_g_kj_per_mol": -15}
{"reaction": "carboxycyclobutane (O=C(O)C1CCC1) + chlorine (ClCl) = O=C(O)C1CCC1Cl + hydrogen chloride (Cl)", "type": "chlorination of a saturated carbon", "reaction_enthalpy_kj_per_mol": -132, "delta_g_kj_per_mol": -130}
{"reaction": "carboxycyclobutane (O=C(O)C1CCC1) + methylamine (CN) = CNC(=O)C1CCC1 + water (O)", "type": "condensation of the acid with methylamine", "reaction_enthalpy_kj_per_mol": -28, "delta_g_kj_per_mol": -26}
{"reaction": "CC(O)=S + chlorine (ClCl) = OC(=S)CCl + hydrogen chloride (Cl)", "type": "chlorination of a saturated carbon", "reaction_enthalpy_kj_per_mol": -97, "delta_g_kj_per_mol": -94}
{"reaction": "CC(O)=S + methane (C) = ethane (CC) + OC=S", "type": "exchange of groups with methane", "reaction_enthalpy_kj_per_mol": 39, "delta_g_kj_per_mol": 37}
{"reaction": "CC(=O)NC=CC=O + methylamine (CN) = CN=CC=CNC(C)=O + water (O)", "type": "imine formation with methylamine", "reaction_enthalpy_kj_per_mol": -3, "delta_g_kj_per_mol": -1}
{"reaction": "CC(=O)NC=CC=O + water (O) = CC(=O)NC(O)CC=O", "type": "addition of water to the C=C bond", "reaction_enthalpy_kj_per_mol": -21, "delta_g_kj_per_mol": 25}
{"reaction": "CC(=O)NC=CC=O + hydrogen bromide (Br) = CC(=O)NCC(Br)C=O", "type": "addition of hydrogen bromide to the C=C bond", "reaction_enthalpy_kj_per_mol": -22, "delta_g_kj_per_mol": 19}
{"reaction": "CC(=O)NC=CC=O + chlorine (ClCl) = O=CC=CNC(=O)CCl + hydrogen chloride (Cl)", "type": "chlorination of a saturated carbon", "reaction_enthalpy_kj_per_mol": -92, "delta_g_kj_per_mol": -91}
{"reaction": "CCOCN1CC1Br + ammonia (N) = CCOCN1CC1N + hydrogen bromide (Br)", "type": "exchange of bromine for amino", "reaction_enthalpy_kj_per_mol": -1, "delta_g_kj_per_mol": 1}
{"reaction": "CCOCN1CC1Br = CCOCN1C=C1 + hydrogen bromide (Br)", "type": "loss of hydrogen bromide", "reaction_enthalpy_kj_per_mol": 228, "delta_g_kj_per_mol": 180}
{"reaction": "CCOCN1CC1Br + hydrogen chloride (Cl) = CCOCN1CC1Cl + hydrogen bromide (Br)", "type": "exchange of bromine for chlorine", "reaction_enthalpy_kj_per_mol": 6, "delta_g_kj_per_mol": 5}
{"reaction": "CCOCN1CC1Br + methane (C) = ethane (CC) + COCN1CC1Br", "type": "exchange of groups with methane", "reaction_enthalpy_kj_per_mol": 25, "delta_g_kj_per_mol": 21}